**Proton affinities (computed, gas phase, 298.15 K, from a machine-learned potential, ±2 kJ/mol)**

**OCOc1nnn[nH]1**

| ion formed | atom | proton affinity (kJ/mol) |
| --- | --- | --- |
| OCOc1[nH]nn[nH+]1 | N | 869 |
| OCOc1n[nH+]n[nH]1 | N | 857 |
| OCOc1nn[nH+][nH]1 | N | 801 |

**N#CC(N)C(=O)OCC(=O)O**

| ion formed | atom | proton affinity (kJ/mol) |
| --- | --- | --- |
| N#CC([NH3+])C(=O)OCC(=O)O | N | 859 |
| N#CC(N)C(=[OH+])OCC(=O)O | O | 817 |
| N#CC(N)C(=O)OCC(O)=[OH+] | O | 801 |
| [NH+]#CC(N)C(=O)OCC(=O)O | N | 800 |
| N#CC(N)C(=O)OCC(=O)[OH2+] | O | 731 |